Enthalpies of homolysis of CC(Cl)CCC=O, computed (gas phase, 298.15 K, machine-learned potential, ±0.4 kcal/mol)

| bond | radicals formed | enthalpy of homolysis (kcal/mol) |
| --- | --- | --- |
| C-C | methyl radical ([CH3]) + O=CCC[CH]Cl | 89.4 |
| C-Cl | C[CH]CCC=O + chlorine atom ([Cl]) | 86.3 |
| C-C | C[CH]Cl + [CH2]CC=O | 88.9 |
| C-C | [CH2]C(C)Cl + [CH2]C=O | 83.7 |
| C-C | [CH2]CC(C)Cl + formyl radical ([CH]=O) | 84.8 |
| C-H | [CH2]C(Cl)CCC=O + hydrogen atom ([H]) | 101.8 |
| C-H | C[C](Cl)CCC=O + hydrogen atom ([H]) | 97.2 |
| C-H | CC(Cl)[CH]CC=O + hydrogen atom ([H]) | 99.4 |
| C-H | CC(Cl)C[CH]C=O + hydrogen atom ([H]) | 91.7 |
| C-H | CC(Cl)CC[C]=O + hydrogen atom ([H]) | 89.8 |